Effects of one substituent (computed, gas phase):

Length of the C#C bond:

substituent,molecule,length of the C#C bond (Å)
H,C#CCF,1.204
propargyl,C#CCC#CCF,1.204
benzyl,FCC#CCc1ccccc1,1.206
methoxymethyl,COCC#CCF,1.206
cyano,N#CC#CCF,1.207

Length of the C-C bond:

substituent,molecule,length of the C-C bond (Å)
H,C#Cc1cccc(C)c1,1.503
allyl,C#Cc1cccc(CCC=C)c1,1.503
formyl,C#Cc1cccc(CC=O)c1,1.506
phenyl,C#Cc1cccc(Cc2ccccc2)c1,1.508
carboxy,C#Cc1cccc(CC(=O)O)c1,1.511

Length of the C=O bond:

substituent,molecule,length of the C=O bond (Å)
methoxy,CONC(=O)NBr,1.205
4-cyanophenyl,N#Cc1ccc(NC(=O)NBr)cc1,1.212
vinyl,C=CNC(=O)NBr,1.212
4-chlorophenyl,O=C(NBr)Nc1ccc(Cl)cc1,1.213
hydroxymethyl,O=C(NBr)NCO,1.219